Torsional profiles (computed, isolated molecules, the rest relaxed at each angle, atoms numbered as in the SMILES, hydrogens last, ±0.1 kcal/mol):

CC(=C=O)CC#N:

C1-C2-C5-C6 angle (degrees): relative energy (kcal/mol)
- -120: 2.6
- -60: 0.0
- 0: 2.8
- 60: 0.0
- 120: 2.6
- 180: 1.0

CO[C@@H]1C=CC=CC1=O:

C1-O2-C3-C4 angle (degrees): relative energy (kcal/mol)
- -120: 1.9
- -60: 3.3
- 0: 6.4
- 60: 0.6
- 120: 4.9
- 180: 1.6

O=[N+]([O-])c1ccn[nH]1:

O1-N2-C4-C5 angle (degrees): relative energy (kcal/mol)
- -120: 5.8
- -60: 5.8
- 0: 0.0
- 60: 5.8
- 120: 5.8
- 180: 0.0

C=C/C=C/[S@@](C)=O:

C1-C2-C3-C4 angle (degrees): relative energy (kcal/mol)
- -120: 5.0
- -60: 3.8
- 0: 3.2
- 60: 3.7
- 120: 5.2
- 180: 0.0

C#C[C@@H]1COC(=O)[C@@H]1OC:

C6-C8-O9-C10 angle (degrees): relative energy (kcal/mol)
- -120: 7.1
- -60: 2.4
- 0: 3.5
- 60: 0.7
- 120: 2.2
- 180: 0.9